## Bond dissociation enthalpies (computed, gas phase, 298.15 K, some bonds left out, ±1.9 kJ/mol)

### CCCCOOC

| bond | radicals formed | bond dissociation enthalpy (kJ/mol) |
| --- | --- | --- |
| C-H | [CH2]CCCOOC + [H] | 424 |
| C-H | CC[CH]COOC + [H] | 417 |
| C-H | C[CH]CCOOC + [H] | 412 |
| C-C | [CH2]C + [CH2]COOC | 375 |
| C-C | [CH3] + [CH2]CCOOC | 373 |
| C-O | [CH2]CCC + CO[O] | 288 |
| C-O | CCCCO[O] + [CH3] | 277 |
| O-O | CCCC[O] + C[O] | 160 |

### CCCCP(=O)(O)O

| bond | radicals formed | bond dissociation enthalpy (kJ/mol) |
| --- | --- | --- |
| O-P | CCCC[P](=O)O + [OH] | 506 |
| O-H | CCCCP([O])(=O)O + [H] | 477 |
| C-H | [CH2]CCCP(=O)(O)O + [H] | 423 |
| C-H | CCC[CH]P(=O)(O)O + [H] | 415 |
| C-H | C[CH]CCP(=O)(O)O + [H] | 413 |
| C-P | [CH2]CCC + O=[P](O)O | 385 |
| C-C | [CH3] + [CH2]CCP(=O)(O)O | 375 |
| C-C | [CH2]CC + [CH2]P(=O)(O)O | 375 |
| C-C | [CH2]C + [CH2]CP(=O)(O)O | 369 |

### CCCCP(=O)(OC)OC

| bond | radicals formed | bond dissociation enthalpy (kJ/mol) |
| --- | --- | --- |
| O-P | CCCC[P](=O)OC + C[O] | 458 |
| C-H | [CH2]CCCP(=O)(OC)OC + [H] | 426 |
| C-H | CCC[CH]P(=O)(OC)OC + [H] | 414 |
| C-H | C[CH]CCP(=O)(OC)OC + [H] | 414 |
| C-H | CC[CH]CP(=O)(OC)OC + [H] | 413 |
| C-H | [CH2]OP(=O)(CCCC)OC + [H] | 412 |
| C-P | [CH2]CCC + CO[P](=O)OC | 384 |
| C-C | [CH3] + [CH2]CCP(=O)(OC)OC | 376 |
| C-C | [CH2]CC + [CH2]P(=O)(OC)OC | 376 |
| C-O | CCCCP([O])(=O)OC + [CH3] | 374 |
| C-C | [CH2]C + [CH2]CP(=O)(OC)OC | 369 |